**Calculated bond dissociation enthalpy by substituent (gas phase, 298.15 K, ±1.9 kJ/mol)**

substituent: molecule, product, bond dissociation enthalpy (kJ/mol)
- chloro: NC(=O)CCCCCl, NC(=O)CC[CH]CCl + [H], 410
- acetamido: CC(=O)NCCCCC(N)=O, CC(=O)NC[CH]CCC(N)=O + [H], 412
- H: CCCCC(N)=O, C[CH]CCC(N)=O + [H], 415
- methyl: CCCCCC(N)=O, CC[CH]CCC(N)=O + [H], 415
- amino: NCCCCC(N)=O, NC[CH]CCC(N)=O + [H], 411

- methyl: CCNC(=O)C(C)N, C[CH]NC(=O)C(C)N + [H], 387
- cyclopropyl: CCNC(=O)C(N)C1CC1, C[CH]NC(=O)C(N)C1CC1 + [H], 387
- methylsulfonyl: CCNC(=O)C(N)S(C)(=O)=O, C[CH]NC(=O)C(N)S(C)(=O)=O + [H], 388
- vinyl: C=CC(N)C(=O)NCC, C=CC(N)C(=O)N[CH]C + [H], 388
- ethynyl: C#CC(N)C(=O)NCC, C#CC(N)C(=O)N[CH]C + [H], 390

- bromo: NCCc1cccc(Br)c1, N[CH]Cc1cccc(Br)c1 + [H], 385
- chloro: NCCc1cccc(Cl)c1, N[CH]Cc1cccc(Cl)c1 + [H], 385
- amino: NCCc1cccc(N)c1, N[CH]Cc1cccc(N)c1 + [H], 385
- trifluoromethyl: NCCc1cccc(C(F)(F)F)c1, N[CH]Cc1cccc(C(F)(F)F)c1 + [H], 385
- phenyl: NCCc1cccc(-c2ccccc2)c1, N[CH]Cc1cccc(-c2ccccc2)c1 + [H], 385